# Bonds broken and formed (computed, gas phase, 298.15 K, bond dissociation enthalpies in kcal/mol, ±0.6 kcal/mol)

CCc1cccc(Cc2ccccc2)n1 + CCl (chloromethane) → CC(C)c1cccc(Cc2ccccc2)n1 + Cl (hydrogen chloride); broken C-H in CCc1cccc(Cc2ccccc2)n1 87.6, C-Cl in CCl (chloromethane) 83.6; formed C-C in CC(C)c1cccc(Cc2ccccc2)n1 77.2, H-Cl in Cl (hydrogen chloride) 103.0; ΔH 171.2 - 180.2 = -9.0 kcal/mol

Brc1ccc2ccc(C3CC3)cc2n1 + ClCl (chlorine) → Cl (hydrogen chloride) + ClC1(c2ccc3ccc(Br)nc3c2)CC1; broken H-C in Brc1ccc2ccc(C3CC3)cc2n1 96.9, Cl-Cl in ClCl (chlorine) 57.8; formed H-Cl in Cl (hydrogen chloride) 103.0, C-Cl in ClC1(c2ccc3ccc(Br)nc3c2)CC1 79.6; ΔH 154.7 - 182.6 = -27.9 kcal/mol